Conformers of CCCO[C@@H]1C[C@@](OC(F)(F)F)(C(C)=O)C[C@@H](OC)[C@H]1O, computed (isolated molecules, atoms numbered as in the SMILES, hydrogens last, from a machine-learned potential, ±0.4 kJ/mol):

conformer: shape | ΔE (kJ/mol)
- 1: C1-C2-C3-O4 177°; C2-C3-O4-C5 110°; C3-O4-C5-C6 -74°; C6-C7-O8-C9 52°; C7-O8-C9-F10 46°; O4 on C5 equatorial; O8 on C7 equatorial; C13 on C7 axial; O18 on C17 axial; O21 on C20 equatorial; hydrogen bond O21-H···O4 2.21 Å | 0.0
- 2: C1-C2-C3-O4 -179°; C2-C3-O4-C5 180°; C3-O4-C5-C6 -149°; C6-C7-O8-C9 62°; C7-O8-C9-F10 -81°; O4 on C5 axial; O8 on C7 axial; C13 on C7 equatorial; O18 on C17 equatorial; O21 on C20 axial | 6.8
- 3: C1-C2-C3-O4 178°; C2-C3-O4-C5 163°; C3-O4-C5-C6 -158°; C6-C7-O8-C9 55°; C7-O8-C9-F10 -80°; O4 on C5 equatorial; O8 on C7 equatorial; C13 on C7 axial; O18 on C17 axial; O21 on C20 equatorial; hydrogen bond O21-H···O18 2.19 Å | 7.6
- 4: C1-C2-C3-O4 -67°; C2-C3-O4-C5 113°; C3-O4-C5-C6 -148°; C6-C7-O8-C9 53°; C7-O8-C9-F10 165°; O4 on C5 equatorial; O8 on C7 equatorial; C13 on C7 axial; O18 on C17 axial; O21 on C20 equatorial; hydrogen bond O21-H···O18 2.23 Å | 8.5
- 5: C1-C2-C3-O4 -179°; C2-C3-O4-C5 177°; C3-O4-C5-C6 -169°; C6-C7-O8-C9 -168°; C7-O8-C9-F10 -37°; hydrogen bond O21-H···O18 2.05 Å | 14.3